Conformers, calculated (isolated molecules, atoms numbered as in the SMILES, hydrogens last, ±0.4 kJ/mol):

C=CC/C(CCOC)=N\C

conformer: shape | energy above the lowest (kJ/mol)
1: C1-C2-C3-C4 -10°; C2-C3-C4-C5 -88°; C3-C4-C5-C6 -92°; C4-C5-C6-O7 62°; C5-C6-O7-C8 -179° | 0.0
2: C1-C2-C3-C4 -8°; C2-C3-C4-C5 -91°; C3-C4-C5-C6 174°; C4-C5-C6-O7 179°; C5-C6-O7-C8 -180° | 0.0
3: C1-C2-C3-C4 114°; C2-C3-C4-C5 -82°; C3-C4-C5-C6 -93°; C4-C5-C6-O7 63°; C5-C6-O7-C8 -178° | 1.8
4: C1-C2-C3-C4 114°; C2-C3-C4-C5 -86°; C3-C4-C5-C6 173°; C4-C5-C6-O7 -178°; C5-C6-O7-C8 -179° | 2.1
5: C1-C2-C3-C4 122°; C2-C3-C4-C5 86°; C3-C4-C5-C6 92°; C4-C5-C6-O7 -63°; C5-C6-O7-C8 178° | 3.1

C=CC/C(CN)=N\C

1: C1-C2-C3-C4 10°; C2-C3-C4-C5 92°; C3-C4-C5-N6 -174°; C4-C5-N6-H16 -47° | 0.0
2: C1-C2-C3-C4 7°; C2-C3-C4-C5 92°; C3-C4-C5-N6 -174°; C4-C5-N6-H16 -51° | 0.2
3: C1-C2-C3-C4 4°; C2-C3-C4-C5 91°; C3-C4-C5-N6 -162°; C4-C5-N6-H16 -30° | 1.9
4: C1-C2-C3-C4 -123°; C2-C3-C4-C5 -92°; C3-C4-C5-N6 174°; C4-C5-N6-H16 55° | 2.8
5: C1-C2-C3-C4 -9°; C2-C3-C4-C5 -94°; C3-C4-C5-N6 -66°; C4-C5-N6-H16 -72° | 3.1

C=CC/C(COC(C)=O)=N/C

1: C1-C2-C3-C4 -114°; C2-C3-C4-C5 65°; C3-C4-C5-O6 128°; C4-C5-O6-C7 -70°; C5-O6-C7-C8 180° | 0.0
2: C1-C2-C3-C4 -113°; C2-C3-C4-C5 -61°; C3-C4-C5-O6 -18°; C4-C5-O6-C7 -78°; C5-O6-C7-C8 179° | 2.9
3: C1-C2-C3-C4 19°; C2-C3-C4-C5 94°; C3-C4-C5-O6 -45°; C4-C5-O6-C7 -81°; C5-O6-C7-C8 176° | 3.4
4: C1-C2-C3-C4 -113°; C2-C3-C4-C5 78°; C3-C4-C5-O6 77°; C4-C5-O6-C7 -174°; C5-O6-C7-C8 180° | 5.7
5: C1-C2-C3-C4 -123°; C2-C3-C4-C5 61°; C3-C4-C5-O6 -144°; C4-C5-O6-C7 66°; C5-O6-C7-C8 179° | 6.5

C=CC/C(CS)=N/C

1: C1-C2-C3-C4 115°; C2-C3-C4-C5 -73°; C3-C4-C5-S6 -82°; C4-C5-S6-H16 -56° | 0.0
2: C1-C2-C3-C4 -115°; C2-C3-C4-C5 64°; C3-C4-C5-S6 -100°; C4-C5-S6-H16 66° | 1.9
3: C1-C2-C3-C4 115°; C2-C3-C4-C5 -71°; C3-C4-C5-S6 -91°; C4-C5-S6-H16 168° | 3.9
4: C1-C2-C3-C4 127°; C2-C3-C4-C5 -172°; C3-C4-C5-S6 82°; C4-C5-S6-H16 57° | 4.4
5: C1-C2-C3-C4 16°; C2-C3-C4-C5 73°; C3-C4-C5-S6 95°; C4-C5-S6-H16 -60° | 6.2

C=CC/C(CS)=N\C

1: C1-C2-C3-C4 -9°; C2-C3-C4-C5 -90°; C3-C4-C5-S6 -74°; C4-C5-S6-H16 -63° | 0.0
2: C1-C2-C3-C4 114°; C2-C3-C4-C5 -83°; C3-C4-C5-S6 -74°; C4-C5-S6-H16 -62° | 2.0
3: C1-C2-C3-C4 -6°; C2-C3-C4-C5 -90°; C3-C4-C5-S6 168°; C4-C5-S6-H16 16° | 4.2
4: C1-C2-C3-C4 9°; C2-C3-C4-C5 92°; C3-C4-C5-S6 71°; C4-C5-S6-H16 -88° | 6.6
5: C1-C2-C3-C4 -8°; C2-C3-C4-C5 -88°; C3-C4-C5-S6 -70°; C4-C5-S6-H16 90° | 6.6

C=CC/C(CSC)=N\C

1: C1-C2-C3-C4 -8°; C2-C3-C4-C5 -89°; C3-C4-C5-S6 -75°; C4-C5-S6-C7 -69° | 0.0
2: C1-C2-C3-C4 -117°; C2-C3-C4-C5 -104°; C3-C4-C5-S6 64°; C4-C5-S6-C7 65° | 2.0
3: C1-C2-C3-C4 114°; C2-C3-C4-C5 -84°; C3-C4-C5-S6 -75°; C4-C5-S6-C7 -68° | 2.0
4: C1-C2-C3-C4 -122°; C2-C3-C4-C5 -90°; C3-C4-C5-S6 -74°; C4-C5-S6-C7 -68° | 3.3